Computed electron affinities of radicals (gas phase, 298.15 K, from a machine-learned potential, ±2 kJ/mol)

radical: anion, electron affinity (kJ/mol)
CCCNC(=O)[C](N)CC: CCCNC(=O)[C-](N)CC, 96
CCCNC(=O)C([NH])CC: CCCNC(=O)C([NH-])CC, 153
C[C]1CC(C(C)=O)CCC1=O: CC(=O)C1CCC(=O)[C-](C)C1, 165
CC(=O)C1C[CH]C(=O)C(C)C1: CC(=O)C1C[CH-]C(=O)C(C)C1, 182
CC(=O)[C]1CCC(=O)C(C)C1: CC(=O)[C-]1CCC(=O)C(C)C1, 183
[O]CC1CCOC1: [O-]CC1CCOC1, 202
[CH2]C(=O)C1CCC(=O)C(C)C1: [CH2-]C(=O)C1CCC(=O)C(C)C1, 218
CCC[N]C(=O)C(N)CC: CCC[N-]C(=O)C(N)CC, 279